Proton affinities of CC(CSc1ncns1)c1ccc2snnc2c1, calculated (isolated molecules, 298.15 K, machine-learned potential, ±0.7 kcal/mol):

ion formed: atom | proton affinity (kcal/mol)
- CC(CSc1[nH+]cns1)c1ccc2snnc2c1: N | 216.9
- CC(CSc1ncns1)c1ccc2sn[nH+]c2c1: N | 215.7
- CC(CSc1nc[nH+]s1)c1ccc2snnc2c1: N | 212.9
- CC(CSc1ncns1)c1ccc2s[nH+]nc2c1: N | 211.1
- CC(C[SH+]c1ncns1)c1ccc2snnc2c1: S | 189.2